## Geometry, computed (gas phase, Å, at the energy minimum)

24
C11H12O
C 0.887 0.998 -0.198
H 1.746 1.291 0.390
C -0.210 -2.440 3.115
C -1.218 -0.122 -0.403
H -2.005 -0.727 0.029
H 0.842 -2.237 1.209
C 0.480 -1.677 2.058
H -0.254 0.702 -4.409
H -0.858 0.006 2.424
C -0.430 1.537 -3.729
C 0.780 1.429 -1.519
H 1.564 2.044 -1.943
H -0.314 -3.524 2.942
O -0.655 -1.937 4.124
C 1.267 -0.453 2.481
H -1.423 1.930 -3.943
C -1.323 0.312 -1.715
H 1.291 -0.263 3.544
C -0.027 -0.262 1.784
C -0.321 1.092 -2.298
H 0.300 2.311 -3.955
H 2.180 -0.266 1.938
H -2.194 0.043 -2.299
C -0.106 0.211 0.375

Structure: Cc1ccc([C@@H]2C[C@H]2C=O)cc1